Bond strengths (computed, gas phase, 298.15 K, ±0.02 eV)

NC(=O)CC(=O)CF:

bond: radicals formed; bond dissociation enthalpy (eV)
N-H: [NH]C(=O)CC(=O)CF + [H]; 4.926
C-F: [CH2]C(=O)CC(N)=O + [F]; 4.472
C-N: [NH2] + O=[C]CC(=O)CF; 4.344
C-H: NC(=O)[CH]C(=O)CF + [H]; 3.930
C-H: NC(=O)CC(=O)[CH]F + [H]; 3.920
C-C: NC(=O)C[C]=O + [CH2]F; 3.633
C-C: [CH2]C(N)=O + O=[C]CF; 3.554
C-C: N[C]=O + [CH2]C(=O)CF; 3.492

CCC(C)(C)C[N+](=O)[O-]:

C-H: [CH2]C(C)(CC)C[N+](=O)[O-] + [H]; 4.453
C-H: [CH2]CC(C)(C)C[N+](=O)[O-] + [H]; 4.366
C-H: C[CH]C(C)(C)C[N+](=O)[O-] + [H]; 4.291
C-H: CCC(C)(C)[CH][N+](=O)[O-] + [H]; 4.245
C-C: [CH3] + [CH2]C(C)(C)C[N+](=O)[O-]; 3.898
C-C: CC[C](C)C + [CH2][N+](=O)[O-]; 3.823
C-C: CC[C](C)C[N+](=O)[O-] + [CH3]; 3.728
C-C: [CH2]C + C[C](C)C[N+](=O)[O-]; 3.667
C-N: [CH2]C(C)(C)CC + O=[N+][O-]; 2.738

N#Cc1cccnn1:

C-C: [C]#N + [c]1cccnn1; 5.440
C-H: N#Cc1[c]ccnn1 + [H]; 4.890
C-H: N#Cc1c[c]cnn1 + [H]; 4.870
C-H: N#Cc1cc[c]nn1 + [H]; 4.768